**Computed geometry and vibrations of Cl[C@H]1CC[C@H]2OCN[C@H]2N1, C6H11ClN2O (isolated molecules, Å, at the energy minimum)**

21
C6H11ClN2O
C -0.2180 -0.5480 0.9814
C -1.0085 1.3721 -1.0428
H 1.7124 0.0249 0.7021
H -0.5383 1.0401 2.2293
C 1.4450 -1.9688 0.4560
O 0.5209 -2.0206 -0.6540
N -0.7327 0.7604 1.2803
C -0.6004 1.8025 0.3500
H -1.4433 -1.4326 -0.5838
C -0.2403 0.1298 -1.4672
H 2.4606 -2.0406 0.0766
Cl 1.1453 2.4998 0.2453
C -0.4487 -0.9982 -0.4681
H -2.0814 1.1651 -1.0076
H -1.1499 2.6706 0.6949
H -0.8456 2.1926 -1.7372
H 0.8241 0.3608 -1.5202
H 1.2310 -2.8165 1.1092
H -0.5464 -0.2003 -2.4587
H -0.7125 -1.2575 1.6478
N 1.2265 -0.7356 1.1666

Harmonic vibrations (cm^-1): 94, 111, 189, 229, 314, 333, 378, 414, 455, 517, 571, 648, 686, 738, 748, 827, 892, 906, 922, 948, 1009, 1018, 1038, 1069, 1113, 1130, 1142, 1155, 1199, 1225, 1232, 1254, 1300, 1314, 1343, 1359, 1370, 1384, 1404, 1410, 1439, 1482, 1484, 1503, 1530, 1541, 3041, 3043, 3047, 3060, 3064, 3112, 3122, 3126, 3145, 3499, 3584
Zero-point energy: 113.2 kcal/mol
Entropy at 298.15 K (vibrations below 60 cm^-1 counted as 60): 381.5 J/(mol K)
Rotational constants (GHz): 1.931, 0.944, 0.838